Computed reaction thermochemistry (isolated molecules, 298.15 K, from a machine-learned potential, ±0.03 eV)

reaction	type	reaction enthalpy (eV)	ΔG (eV)
CS(=O)(=O)C1CN(S)CCO1 + chlorine (ClCl) -> O=S(=O)(CCl)C1CN(S)CCO1 + hydrogen chloride (Cl)	chlorination of a saturated carbon	-0.998	-0.965
CS(=O)(=O)C1CN(S)CCO1 + chlorine (ClCl) -> CS(=O)(=O)C1CN(S)C(Cl)CO1 + hydrogen chloride (Cl)	chlorination of a saturated carbon	-1.394	-1.363